Calculated conformers (isolated molecules, atoms numbered as in the SMILES, hydrogens last, from a machine-learned potential, ±0.1 kcal/mol)

C#CC[C@@H](C=C)C(=O)O:

| conformer | shape | energy above the lowest (kcal/mol) |
| --- | --- | --- |
| 1 | C2-C3-C4-C5 177°; C3-C4-C5-C6 -120°; C3-C4-C7-O8 -46°; C4-C7-O9-H17 178° | 0.00 |
| 2 | C2-C3-C4-C5 61°; C3-C4-C5-C6 111°; C3-C4-C7-O8 -30°; C4-C7-O9-H17 178° | 0.56 |
| 3 | C2-C3-C4-C5 172°; C3-C4-C5-C6 7°; C3-C4-C7-O8 -25°; C4-C7-O9-H17 177° | 0.59 |
| 4 | C2-C3-C4-C5 -64°; C3-C4-C5-C6 -111°; C3-C4-C7-O8 -120°; C4-C7-O9-H17 -179° | 0.64 |
| 5 | C2-C3-C4-C5 65°; C3-C4-C5-C6 -111°; C3-C4-C7-O8 -84°; C4-C7-O9-H17 -177° | 0.66 |

C#Cc1cccc(C(=O)NCN)c1:

| conformer | shape | energy above the lowest (kcal/mol) |
| --- | --- | --- |
| 1 | C6-C7-C8-O9 -20°; C7-C8-N10-C11 -177°; C8-N10-C11-N12 68°; N10-C11-N12-H21 -61° | 0.00 |
| 2 | C6-C7-C8-O9 22°; C7-C8-N10-C11 178°; C8-N10-C11-N12 71°; N10-C11-N12-H21 -62° | 0.16 |
| 3 | C6-C7-C8-O9 159°; C7-C8-N10-C11 -177°; C8-N10-C11-N12 67°; N10-C11-N12-H21 58° | 0.31 |
| 4 | C6-C7-C8-O9 158°; C7-C8-N10-C11 -177°; C8-N10-C11-N12 -71°; N10-C11-N12-H21 -56° | 0.51 |
| 5 | C6-C7-C8-O9 21°; C7-C8-N10-C11 176°; C8-N10-C11-N12 166°; N10-C11-N12-H21 -82° | 2.00 |

Cc1nn[nH]c1/C=C/[C@@H]1CCCC[C@@H]2CC[C@@H]21:

| conformer | shape | energy above the lowest (kcal/mol) |
| --- | --- | --- |
| 1 | N5-C6-C7-C8 168°; C7-C8-C9-C10 -121° | 0.00 |
| 2 | N5-C6-C7-C8 13°; C7-C8-C9-C10 -117° | 0.46 |
| 3 | N5-C6-C7-C8 168°; C7-C8-C9-C10 -120° | 0.96 |
| 4 | N5-C6-C7-C8 165°; C7-C8-C9-C10 -111° | 1.01 |
| 5 | N5-C6-C7-C8 -8°; C7-C8-C9-C10 -118° | 1.01 |

Cc1nn[nH]c1/C=C/[C@@H]1CCCC[C@@H]2CC[C@H]21:

| conformer | shape | energy above the lowest (kcal/mol) |
| --- | --- | --- |
| 1 | N5-C6-C7-C8 3°; C7-C8-C9-C10 -120° | 0.00 |
| 2 | N5-C6-C7-C8 176°; C7-C8-C9-C10 -121° | 0.01 |
| 3 | N5-C6-C7-C8 167°; C7-C8-C9-C10 -126° | 0.37 |
| 4 | N5-C6-C7-C8 -3°; C7-C8-C9-C10 -124° | 0.38 |
| 5 | N5-C6-C7-C8 -165°; C7-C8-C9-C10 132° | 0.76 |

Cc1nn[nH]c1/C=C/[C@@H]1CCCC[C@H]2CC[C@@H]21:

| conformer | shape | energy above the lowest (kcal/mol) |
| --- | --- | --- |
| 1 | N5-C6-C7-C8 169°; C7-C8-C9-C10 -118° | 0.00 |
| 2 | N5-C6-C7-C8 1°; C7-C8-C9-C10 -115° | 0.10 |
| 3 | N5-C6-C7-C8 8°; C7-C8-C9-C10 -114° | 0.18 |
| 4 | N5-C6-C7-C8 172°; C7-C8-C9-C10 3° | 0.73 |
| 5 | N5-C6-C7-C8 11°; C7-C8-C9-C10 -122° | 1.15 |

Cc1nn[nH]c1/C=C\[C@@H]1CCCC[C@@H]2CC[C@@H]21:

| conformer | shape | energy above the lowest (kcal/mol) |
| --- | --- | --- |
| 1 | N5-C6-C7-C8 24°; C7-C8-C9-C10 -96° | 0.00 |
| 2 | N5-C6-C7-C8 21°; C7-C8-C9-C10 -89° | 0.11 |
| 3 | N5-C6-C7-C8 19°; C7-C8-C9-C10 -87° | 0.17 |
| 4 | N5-C6-C7-C8 -26°; C7-C8-C9-C10 -138° | 0.33 |
| 5 | N5-C6-C7-C8 -127°; C7-C8-C9-C10 -121° | 1.07 |